# Tautomeric equilibria (calculated, gas phase, 298.15 K, ±0.5 kcal/mol)

tautomer A: tautomer B; ΔH (A to B) (kcal/mol); ΔG (A to B) (kcal/mol); B at equilibrium (%)
- C=C(O)c1cccc(SC)n1: CSc1cccc(C(C)=O)n1; -8.6; -9.4; >99
- CSc1cccc(=NC(C)=O)[nH]1: CSc1cccc(NC(C)=O)n1; -9.9; -10.6; >99
- CSc1cccc(N=C(C)O)n1: CSc1cccc(NC(C)=O)n1; -6.2; -7.4; >99
- C=C(O)N=c1cccc(SC)[nH]1: CSc1cccc(NC(C)=O)n1; -36.2; -37.1; >99
- C=C(O)Nc1cccc(SC)n1: CSc1cccc(NC(C)=O)n1; -21.2; -22.3; >99